Geometry and vibrations (computed, gas phase, Å, at the energy minimum)

**C=C[C@H](CCl)C[C@@H](Br)C=C, C8H12BrCl**

22
C=C[C@H](CCl)C[C@@H](Br)C=C C8H12BrCl
C 0.8746 2.1545 0.6966
C 0.6226 1.5160 -0.4452
C 0.7811 0.0361 -0.6325
C 1.8576 -0.2905 -1.6597
Cl 1.4567 0.3107 -3.2978
C -0.5494 -0.6328 -0.9976
C -1.5610 -0.5255 0.1315
Br -3.2796 -1.2385 -0.5108
C -1.1753 -1.2822 1.3528
C -1.0680 -0.7231 2.5571
H 0.7460 3.2238 0.7819
H 1.2150 1.6210 1.5749
H 0.2767 2.0725 -1.3096
H 1.1411 -0.3904 0.3096
H 2.8023 0.1713 -1.3886
H 1.9886 -1.3654 -1.7538
H -0.9567 -0.1702 -1.8961
H -0.3818 -1.6883 -1.2258
H -1.7714 0.5129 0.3733
H -0.9668 -2.3375 1.2135
H -0.7712 -1.3017 3.4197
H -1.2813 0.3271 2.7064

Harmonic vibrations (cm^-1): 31, 66, 78, 86, 89, 142, 191, 216, 263, 299, 315, 337, 385, 463, 585, 617, 701, 711, 770, 830, 897, 906, 944, 948, 967, 1016, 1028, 1038, 1063, 1097, 1125, 1168, 1208, 1236, 1253, 1275, 1309, 1320, 1325, 1342, 1365, 1381, 1463, 1466, 1487, 1492, 1687, 1691, 3027, 3042, 3085, 3104, 3122, 3140, 3145, 3150, 3157, 3159, 3235, 3241
Zero-point energy: 113.3 kcal/mol
Entropy at 298.15 K (vibrations below 60 cm^-1 counted as 60): 468.7 J/(mol K)
Rotational constants (GHz): 1.029, 0.413, 0.330

**C=C[C@H](N)C(=O)NCc1ccc(Cl)cc1, C11H13ClN2O**

28
C=C[C@H](N)C(=O)NCc1ccc(Cl)cc1 C11H13ClN2O
C 3.9215 -0.3870 2.8125
C 2.9908 -0.8789 1.9981
C 2.2115 -0.0678 0.9966
N 2.3278 1.3803 1.1019
C 0.7457 -0.5230 1.0112
O 0.4547 -1.7080 1.0737
N -0.1561 0.4742 0.9227
C -1.5746 0.2047 0.7781
C -1.9959 0.0680 -0.6629
C -2.6725 1.0967 -1.3114
C -3.0329 0.9853 -2.6508
C -2.7064 -0.1734 -3.3387
Cl -3.1501 -0.3265 -5.0065
C -2.0333 -1.2163 -2.7133
C -1.6817 -1.0910 -1.3762
H 4.4413 -1.0297 3.5071
H 4.1975 0.6591 2.8104
H 2.7395 -1.9307 2.0214
H 2.5558 -0.3502 -0.0034
H 2.3373 1.6563 2.0764
H 3.1994 1.6948 0.6999
H 0.2219 1.3922 0.7471
H -2.1274 1.0130 1.2547
H -1.7771 -0.7182 1.3182
H -2.9272 1.9980 -0.7683
H -3.5598 1.7816 -3.1551
H -1.7954 -2.1114 -3.2684
H -1.1546 -1.8920 -0.8750

Harmonic vibrations (cm^-1): 20, 30, 36, 66, 104, 116, 162, 217, 230, 276, 290, 312, 340, 359, 390, 415, 446, 479, 503, 562, 618, 626, 642, 657, 675, 741, 790, 819, 846, 862, 867, 876, 935, 965, 971, 996, 1025, 1030, 1037, 1040, 1101, 1118, 1124, 1148, 1198, 1229, 1235, 1245, 1275, 1287, 1312, 1317, 1346, 1390, 1405, 1441, 1451, 1482, 1530, 1556, 1622, 1647, 1664, 1690, 1734, 3029, 3068, 3125, 3149, 3174, 3190, 3191, 3211, 3212, 3240, 3503, 3590, 3594
Zero-point energy: 141.8 kcal/mol
Entropy at 298.15 K (vibrations below 60 cm^-1 counted as 60): 509.4 J/(mol K)
Rotational constants (GHz): 1.399, 0.195, 0.191